Computed electron affinities of radicals (isolated molecules, 298.15 K, machine-learned potential, ±0.5 kcal/mol):

radical: anion | electron affinity (kcal/mol)
- Cc1ncccc1[S]: Cc1ncccc1[S-] | 60.0